Geometry (calculated, isolated molecules, Å, at the energy minimum)

O=C(Nc1sncc1Cl)[C@H]1SCN[C@H](/C=N/O)C[C@@H]1NO, C10H14ClN5O3S2

Rotational constants (GHz): 0.310, 0.151, 0.130

35
C10H14ClN5O3S2
N -0.4391 -2.2338 -0.2561
H -1.0363 2.6039 -0.2790
H 0.6787 0.9998 -2.2114
O 1.2746 -1.0637 -1.1265
C 0.0796 -1.1481 -0.9015
C -0.2784 1.2273 -1.7434
H 0.3063 -0.3054 1.4076
H -1.9310 1.5896 1.5189
C -0.0895 -4.3667 0.8876
H -1.4301 -2.2518 -0.0530
C 0.9781 -5.2351 1.2023
N -1.0823 1.9549 -2.7213
H 3.2960 4.2218 2.6847
H -1.9236 -0.0888 2.0699
C -0.0684 2.1938 -0.5846
H -2.0164 2.0573 -2.3289
C -1.5404 0.5950 1.3179
H -0.9113 1.5962 -4.5721
H 1.5774 1.1433 0.3088
O 2.3467 4.0841 2.6583
N 2.1636 -4.8460 0.7890
H -1.3495 -0.5184 -2.2911
C 0.3527 -3.2694 0.1921
Cl -1.7372 -4.6118 1.3102
C 0.6466 1.6083 0.6331
H 0.8699 -6.1631 1.7446
H 0.2106 3.2136 2.1480
S -2.3746 0.0526 -0.2941
C -0.9311 -0.1116 -1.3645
C 0.9982 2.7123 1.5878
N -0.1302 0.5964 1.3467
H 0.5177 3.0349 -0.9534
N 2.2177 3.0391 1.7329
S 2.0523 -3.4040 -0.0072
O -1.2974 1.0933 -3.8522

O=C(Nc1sncc1Cl)[C@H]1SCN[C@@H](/C=N/O)C[C@@H]1NO, C10H14ClN5O3S2

Rotational constants (GHz): 0.439, 0.112, 0.111

35
C10H14ClN5O3S2
C -3.4156 1.6025 -0.3355
N 1.3776 -0.3721 1.9545
C -4.1681 2.6459 0.1424
O 1.9845 0.3423 -3.2199
N 2.1677 -0.4108 -2.0062
C 1.9893 -1.1505 0.8742
H -6.3168 2.9640 0.5469
Cl -3.4968 4.1598 0.6011
H 2.6863 0.2375 -1.4196
C -1.3600 0.5360 -0.9717
H 0.0037 -1.7335 0.2238
H 0.2510 -1.1292 -2.1611
N 3.8315 -2.5149 1.5302
H -0.5251 0.2300 1.3562
H 1.9048 -3.1135 1.9567
N -5.8300 1.0840 -0.1950
H -1.5352 2.4404 -0.2215
C 0.1390 0.7275 -1.1530
S 0.8886 1.7277 0.1595
H 2.1133 0.0053 2.5355
H 2.3678 -0.2373 -3.8812
C 0.4491 0.6588 1.5901
C 0.9856 -1.5529 -0.2164
N -2.0486 1.6205 -0.5140
H 5.1480 -3.7005 2.1019
H 0.3187 1.3270 2.4379
C 0.8480 -0.6079 -1.4138
C 2.5674 -2.3758 1.5099
S -4.4640 0.2853 -0.6648
O 4.1906 -3.7106 2.1651
O -1.9329 -0.5029 -1.2485
C -5.5357 2.3017 0.2031
H 2.8257 -0.6106 0.4211
H 1.3238 -2.5030 -0.6304
H 0.2666 1.3296 -2.0573